## Calculated conformers (gas phase, atoms numbered as in the SMILES, hydrogens last, machine-learned potential, ±0.004 eV)

### C1CC[C@]23CCC[C@H]2CCO[C@@H]3C1

| conformer | shape | relative energy (eV) |
| --- | --- | --- |
| 1 | C5 on C4 equatorial; C8 on C4 axial; O11 on C12 equatorial; C3 on C4 equatorial; C5 on C4 axial; C7 on C8 equatorial; C13 on C12 axial | 0.000 |
| 2 | differs in other angles | 0.171 |
| 3 | differs in other angles | 0.218 |

### C1CC[C@]23CCC[C@H]2CCS[C@@H]3C1

| conformer | shape | relative energy (eV) |
| --- | --- | --- |
| 1 | C5 on C4 axial; C8 on C4 equatorial; S11 on C12 axial; C3 on C4 axial; C5 on C4 equatorial; C7 on C8 axial; C13 on C12 equatorial | 0.000 |
| 2 | C5 on C4 equatorial; C8 on C4 axial; S11 on C12 equatorial; C3 on C4 equatorial; C5 on C4 axial; C7 on C8 equatorial; C13 on C12 axial | 0.043 |
| 3 | differs in other angles | 0.235 |
| 4 | differs in other angles | 0.322 |

### C1CC[C@]23CCC[C@H]2CNCC[C@H]3C1

| conformer | shape | relative energy (eV) |
| --- | --- | --- |
| 1 | C5 on C4 axial; C8 on C4 equatorial; C12 on C13 equatorial | 0.000 |
| 2 | C5 on C4 axial; C8 on C4 equatorial; C12 on C13 equatorial | 0.108 |
| 3 | C5 on C4 axial; C8 on C4 equatorial; C12 on C13 equatorial | 0.117 |